Calculated positions (Å), displacements from the relaxed shape (Å), forces (eV/Å, ±0.009) and work on the way back, half of force times distance (eV), distorted molecules. Atoms in the order of the SMILES, hydrogens last

C#C/C=C/C(F)(F)F

atom x y z dx dy dz Fx Fy Fz work
C1 -1.882 1.961 -1.421 0.000 0.000 0.000 -0.009 0.013 -0.003 0.000
C2 -1.182 1.058 -1.035 0.000 0.000 0.000 0.004 -0.050 -0.041 0.000
C3 -0.362 -0.026 -0.609 0.000 0.000 0.000 -0.089 0.234 0.049 0.000
C4 0.330 -0.005 0.533 0.000 0.000 0.000 0.281 -1.191 -0.534 0.000
C5 1.183 -1.228 0.897 -0.001 -0.082 -0.070 -0.172 5.894 4.584 0.402
F6 2.459 -0.763 1.113 0.000 0.000 0.000 -0.343 -0.692 -0.554 0.000
F7 1.169 -2.162 0.101 0.000 0.000 0.000 0.110 -3.542 -2.745 0.000
F8 0.783 -1.623 2.152 0.000 0.000 0.000 0.086 -0.483 -0.819 0.000
H9 -2.497 2.759 -1.754 0.000 0.000 0.000 -0.013 0.020 -0.004 0.000
H10 -0.311 -0.892 -1.253 0.000 0.000 0.000 -0.022 -0.015 -0.045 0.000
H11 0.309 0.839 1.207 0.000 0.000 0.000 0.166 -0.187 0.113 0.000

Sum of the work: 0.402 eV. Energy above the relaxed shape: 0.369 eV

C=C(Br)CO/C=C/c1ccco1

atom x y z dx dy dz Fx Fy Fz work
C1 -1.610 2.653 0.142 -0.010 -0.016 0.037 0.705 -0.605 -1.691 0.030
C2 -2.383 1.779 -0.523 -0.008 0.007 -0.035 0.610 1.060 1.606 0.027
Br3 -4.150 1.459 0.072 0.016 -0.039 0.005 -0.147 -0.017 -0.095 0.001
C4 -1.995 0.893 -1.625 0.009 0.008 0.017 0.204 -0.392 -1.833 0.016
O5 -0.602 1.011 -2.059 0.049 -0.004 -0.037 -1.866 0.174 0.427 0.054
C6 0.298 0.346 -1.308 0.030 0.021 -0.010 -0.858 -0.672 0.618 0.023
C7 0.061 -0.386 -0.211 0.007 -0.003 -0.030 0.270 -0.212 0.757 0.010
C8 1.128 -1.107 0.502 0.017 -0.014 0.000 -1.566 0.671 -0.273 0.018
C9 1.103 -1.826 1.662 -0.009 0.010 0.019 1.378 -0.064 -0.630 0.013
C10 2.483 -2.260 1.833 0.025 0.025 0.000 -0.484 -0.600 1.182 0.014
C11 3.187 -1.734 0.806 0.019 0.051 0.010 -0.780 -0.397 0.232 0.016
O12 2.360 -1.044 -0.031 -0.005 0.011 -0.002 0.576 -0.004 0.033 0.001
H13 -0.578 2.796 -0.238 0.006 0.003 0.001 -0.769 -0.123 0.399 0.002
H14 -1.952 3.271 0.934 0.004 -0.002 0.011 -0.304 0.205 0.499 -0.002
H15 -2.278 -0.138 -1.383 -0.040 0.017 0.020 0.499 -0.019 0.080 0.009
H16 -2.637 1.121 -2.509 -0.045 -0.050 0.005 0.730 0.080 0.408 0.017
H17 1.257 0.398 -1.729 0.009 -0.014 0.010 1.131 0.153 -0.493 -0.002
H18 -0.914 -0.417 0.272 0.006 0.024 -0.010 0.238 -0.046 -0.215 -0.001
H19 0.255 -2.033 2.277 -0.003 -0.001 0.010 -0.185 -0.037 0.140 -0.001
H20 2.851 -2.921 2.648 0.010 -0.024 0.017 -0.220 0.797 -0.904 0.018
H21 4.184 -1.849 0.493 -0.017 0.000 -0.013 0.840 0.051 -0.246 0.006

Sum of the work: 0.270 eV. Energy above the relaxed shape: 0.275 eV

C=CCOC(=O)/C=C\NC(C)=O

atom x y z dx dy dz Fx Fy Fz work
C1 0.740 4.173 -1.885 0.026 -0.057 -0.025 4.367 8.749 -1.335 0.176
C2 0.486 3.002 -1.639 0.006 0.059 -0.025 1.033 -9.496 2.252 0.305
C3 -0.844 2.468 -1.565 0.050 0.107 0.044 -1.400 -5.833 -0.884 0.367
O4 -1.234 1.777 -0.285 0.005 -0.054 0.027 -1.312 4.372 -0.583 0.129
C5 -0.817 0.611 -0.007 -0.068 -0.003 0.028 5.627 -1.879 -7.632 0.295
O6 0.012 0.057 -0.871 0.063 0.069 -0.054 -2.086 0.487 2.879 0.127
C7 -1.181 0.118 1.172 -0.029 -0.037 -0.116 -2.259 0.223 5.481 0.289
C8 -0.695 -0.945 1.819 0.076 0.097 0.045 -0.858 -2.836 0.562 0.158
N9 -0.159 -1.970 1.117 -0.176 -0.033 0.017 4.552 0.722 -3.118 0.439
C10 0.400 -3.166 1.699 0.014 -0.017 0.048 -0.364 1.577 -4.259 0.118
C11 1.206 -3.982 0.656 -0.013 0.036 -0.094 -1.832 -1.843 5.065 0.259
O12 0.063 -3.590 2.738 0.022 -0.107 -0.024 -0.482 -0.639 2.708 0.004
H13 0.005 4.916 -2.073 0.101 -0.004 -0.020 -0.737 0.432 -0.068 0.037
H14 1.810 4.629 -1.872 0.091 0.003 0.011 -1.901 -1.152 -0.216 0.089
H15 1.282 2.185 -1.455 -0.012 -0.072 -0.033 -1.155 1.621 -0.250 0.047
H16 -1.584 3.117 -1.798 0.056 -0.012 0.000 -2.251 2.580 0.321 0.079
H17 -1.151 1.618 -2.319 -0.165 0.055 0.024 1.559 1.375 0.947 0.079
H18 -1.845 0.761 1.743 -0.072 -0.042 -0.142 0.312 0.066 0.078 0.018
H19 -0.878 -1.315 2.853 0.193 0.062 0.097 -0.308 1.144 -0.581 0.022
H20 0.434 -1.541 0.182 0.116 0.121 0.008 -2.498 -1.361 2.643 0.217
H21 0.468 -4.716 0.328 -0.098 0.032 0.055 0.205 0.172 -0.592 0.024
H22 1.813 -4.542 1.414 -0.129 0.014 0.058 0.367 0.309 -1.422 0.063
H23 1.664 -3.421 -0.055 -0.065 0.028 -0.031 1.422 1.209 -1.997 -0.002

Sum of the work: 3.340 eV. Energy above the relaxed shape: 3.320 eV

O=C(NO)NO

atom x y z dx dy dz Fx Fy Fz work
O1 -1.619 -0.447 -0.066 0.128 -0.020 0.080 -0.990 1.194 -2.013 0.156
C2 -0.413 -0.068 -0.149 0.134 0.160 -0.033 -18.622 -3.242 21.280 1.858
N3 0.233 -0.178 -1.059 -0.001 0.105 0.209 -4.770 -7.345 -20.314 2.506
O4 1.173 0.433 -1.135 -0.288 0.024 0.005 21.682 7.047 -1.797 3.042
N5 0.019 -0.067 1.217 -0.124 -0.012 0.167 10.000 1.403 -6.365 1.160
O6 -0.752 0.264 2.195 -0.055 0.123 0.040 -2.008 1.512 2.098 -0.190
H7 -0.405 0.060 -2.126 -0.133 -0.026 -0.065 0.969 -2.071 3.596 0.154
H8 2.258 -0.360 -1.338 0.140 -0.081 -0.068 -3.131 2.537 0.656 0.344
H9 0.866 0.608 0.927 -0.019 -0.020 -0.108 -1.453 -0.848 3.009 0.140
H10 -1.584 0.028 1.792 -0.005 0.020 0.029 -1.678 -0.186 -0.150 0.000

Sum of the work: 9.171 eV. Energy above the relaxed shape: 8.833 eV